**Calculated reaction enthalpies from bond strengths (isolated molecules, 298.15 K, bond dissociation enthalpies in kcal/mol, machine-learned potential, ±0.4 kcal/mol)**

CC(C)(F)CO + hydrogen, [H][H] → methane, C + CC(F)CO; broken C-C in CC(C)(F)CO 92.4, H-H in hydrogen, [H][H] 104.1; formed C-H in methane, C 104.7, C-H in CC(F)CO 99.3; ΔH 196.5 - 204.0 = -7.5 kcal/mol

CC(C)(F)CS + methane, C → methanethiol, CS + CC(C)(C)F; broken S-C in CC(C)(F)CS 76.1, C-H in methane, C 104.7; formed S-C in methanethiol, CS 74.4, C-H in CC(C)(C)F 103.5; ΔH 180.8 - 177.9 = 2.9 kcal/mol

CC(C)(F)Cc1ccccc1 + hydrogen peroxide, OO → phenol, Oc1ccccc1 + CC(C)(F)CO; broken C-C in CC(C)(F)Cc1ccccc1 104.3, O-O in hydrogen peroxide, OO 50.1; formed C-O in phenol, Oc1ccccc1 111.3, C-O in CC(C)(F)CO 96.5; ΔH 154.4 - 207.8 = -53.4 kcal/mol